A distorted molecule, calculated positions (Å) and forces (kcal/mol/Å, ±0.2). Atoms in the order of the SMILES, hydrogens last

# CC(=O)NCOC(=O)Cc1ccc(Cl)cc1

Energy above the relaxed shape: 6.4 kcal/mol

Positions:
C1 1.923 -1.830 -1.024
C2 0.598 -1.581 -1.692
O3 -0.340 -2.348 -1.615
N4 0.515 -0.399 -2.390
C5 -0.797 0.020 -2.852
O6 -1.523 0.606 -1.720
C7 -0.981 1.681 -1.124
O8 -0.059 2.308 -1.583
C9 -1.596 1.908 0.232
C10 -0.857 1.021 1.209
C11 0.080 1.560 2.087
C12 0.810 0.743 2.943
C13 0.602 -0.628 2.907
Cl14 1.517 -1.657 3.959
C15 -0.324 -1.191 2.039
C16 -1.051 -0.362 1.194
H17 2.073 -2.900 -0.923
H18 1.891 -1.391 -0.025
H19 2.751 -1.386 -1.572
H20 1.241 0.284 -2.258
H21 -0.608 0.869 -3.560
H22 -1.344 -0.734 -3.203
H23 -2.653 1.653 0.204
H24 -1.474 2.955 0.497
H25 0.248 2.628 2.101
H26 1.533 1.162 3.626
H27 -0.468 -2.260 2.017
H28 -1.754 -0.801 0.500

Forces:
C1 0.5 -0.1 1.3
C2 3.7 2.5 -0.3
O3 -0.9 -0.6 -0.3
N4 -21.6 -17.1 -7.1
C5 87.5 120.6 43.6
O6 -10.3 -14.8 -6.1
C7 4.0 -4.1 -8.4
O8 0.4 0.9 -0.3
C9 -0.4 -0.7 0.2
C10 -0.4 -0.6 -0.1
C11 0.1 0.7 0.0
C12 -0.1 -0.7 0.1
C13 0.4 0.3 0.5
Cl14 -0.1 0.2 -0.1
C15 -0.3 0.7 -0.5
C16 0.0 -0.1 0.2
H17 0.0 0.0 0.0
H18 0.0 -0.2 -0.2
H19 -0.1 -0.1 0.0
H20 -4.9 3.5 -2.6
H21 -10.1 -23.6 7.8
H22 -47.9 -66.2 -27.3
H23 0.0 0.0 0.0
H24 0.1 0.0 -0.2
H25 0.0 0.0 0.0
H26 0.2 0.1 0.1
H27 -0.1 -0.6 0.1
H28 -0.1 0.0 -0.1

Bond to hydrogen, length, relaxed length, force on H away from its neighbour:
C1–H17 1.085 1.085 0.0
C1–H18 1.092 1.092 -0.3
C1–H19 1.088 1.088 -0.1
N4–H20 1.005 1.005 -1.5
C5–H21 1.122 1.085 -24.5
C5–H22 0.995 1.082 86.1
C9–H23 1.088 1.088 0.0
C9–H24 1.087 1.087 0.0
C11–H25 1.081 1.081 0.0
C12–H26 1.079 1.079 0.2
C15–H27 1.079 1.079 0.6
C16–H28 1.081 1.081 0.1